# Geometry (computed, isolated molecules, Å, at the energy minimum)

## FCBOc1ccccc1, C7H8BFO

Rotational constants (GHz): 4.236, 0.611, 0.555

18
FCBOc1ccccc1 C7H8BFO
F 1.491 2.976 -2.243
C 1.417 1.692 -2.768
B 0.812 0.635 -1.780
O 0.461 1.024 -0.540
C -0.098 0.154 0.374
C -1.224 -0.591 0.054
C -1.770 -1.438 1.013
C -1.198 -1.532 2.276
C -0.076 -0.768 2.583
C 0.477 0.082 1.634
H 0.826 1.736 -3.688
H 2.426 1.390 -3.067
H 0.680 -0.501 -2.127
H -1.667 -0.503 -0.928
H -2.646 -2.022 0.770
H -1.625 -2.191 3.017
H 0.371 -0.833 3.565
H 1.344 0.688 1.853

## O=C(O[C@]12C[C@H]3CC[C@@]31NCN2)c1ccnnc1, C12H14N4O2

Rotational constants (GHz): 0.990, 0.236, 0.215

32
O=C(O[C@]12C[C@H]3CC[C@@]31NCN2)c1ccnnc1 C12H14N4O2
O -1.315 0.026 -2.136
C -0.203 0.317 -1.775
O 0.293 0.062 -0.558
C -0.603 -0.636 0.309
C -1.778 0.306 0.851
C -0.800 0.615 2.019
C -0.352 0.528 3.509
C 0.880 -0.292 2.926
C -0.119 -0.698 1.797
N -0.914 -1.876 2.192
C -0.789 -2.806 1.058
N -0.890 -1.966 -0.132
C 0.784 1.023 -2.640
C 0.423 1.410 -3.912
C 1.389 2.073 -4.663
N 2.616 2.341 -4.219
N 2.966 1.961 -2.991
C 2.083 1.324 -2.227
H -2.634 -0.306 1.114
H -2.070 1.138 0.216
H -0.112 1.347 1.587
H -0.143 1.454 4.040
H -0.989 -0.117 4.111
H 1.300 -1.094 3.534
H 1.669 0.377 2.589
H -0.541 -2.288 3.036
H -1.582 -3.550 1.077
H 0.178 -3.321 1.054
H -1.802 -2.013 -0.561
H -0.566 1.205 -4.295
H 1.185 2.411 -5.669
H 2.434 1.044 -1.245

## O=C(O[C@]12C[C@@H]3CC[C@@]31NCN2)c1ccnnc1, C12H14N4O2

Rotational constants (GHz): 1.010, 0.248, 0.237

32
O=C(O[C@]12C[C@@H]3CC[C@@]31NCN2)c1ccnnc1 C12H14N4O2
O -1.032 0.915 -1.149
C 0.131 0.602 -1.218
O 0.884 0.179 -0.202
C 0.305 0.240 1.123
C 1.016 -0.726 2.083
C -0.367 -1.218 2.581
C -0.851 -2.521 1.914
C -1.437 -1.710 0.724
C -1.061 -0.406 1.428
N -2.022 0.634 1.662
C -1.209 1.715 2.191
N 0.120 1.592 1.543
C 0.895 0.619 -2.500
C 0.277 1.038 -3.659
C 1.043 1.021 -4.821
N 2.313 0.623 -4.864
N 2.911 0.218 -3.744
C 2.229 0.218 -2.601
H 1.588 -1.498 1.569
H 1.651 -0.239 2.821
H -0.600 -1.059 3.630
H -0.068 -3.238 1.671
H -1.624 -3.025 2.489
H -2.511 -1.820 0.598
H -0.951 -1.858 -0.238
H -2.376 0.915 0.753
H -1.659 2.679 1.969
H -1.125 1.601 3.275
H 0.873 1.931 2.123
H -0.753 1.362 -3.651
H 0.632 1.335 -5.769
H 2.775 -0.119 -1.733